## Computed enthalpies of isomers of C12H13NO (isolated molecules, 298.15 K, ±0.2 kcal/mol)

| isomer | enthalpy above the lowest of these (kcal/mol) |
| --- | --- |
| NC(=O)/C=C\C=C/Cc1ccccc1 | 3.7 |
| NC(=O)/C=C/C=C\Cc1ccccc1 | 1.5 |
| NC(=O)/C=C\C=C\Cc1ccccc1 | 1.7 |
| NC(=O)/C=C/C=C/Cc1ccccc1 | 0.0 |